Bond lengths and angles (calculated, gas phase, atoms numbered as in the SMILES, hydrogens last):

O=C(CC(=O)[C@H]1CO1)c1ccco1

bond: length (Å)
O1=C2: 1.217
C2-C3: 1.513
C3-C4: 1.513
C4=O5: 1.207
C4-C6: 1.501
C6-C7: 1.466
C7-O8: 1.431
C2-C9: 1.461
C9:C10: 1.363
C10:C11: 1.422
C11:C12: 1.360
C12:O13: 1.352
O8-C6: 1.426
O13:C9: 1.365

angle: value (degrees)
O1-C2-C3: 121.3
O1-C2-C9: 120.3
C3-C2-C9: 118.3
C2-C3-C4: 112.5
C3-C4-O5: 123.0
C3-C4-C6: 116.9
O5-C4-C6: 120.0
C4-C6-C7: 121.8
C4-C6-O8: 116.5
C7-C6-O8: 59.3
C6-C7-O8: 58.9
C7-O8-C6: 61.8
C2-C9-C10: 131.0
C2-C9-O13: 118.8

O=C(CC(=O)[C@H]1CO1)c1cccs1

bond: length (Å)
O1=C2: 1.218
C2-C3: 1.524
C3-C4: 1.520
C4=O5: 1.211
C4-C6: 1.495
C6-C7: 1.471
C7-O8: 1.424
C2-C9: 1.462
C9:C10: 1.377
C10:C11: 1.414
C11:C12: 1.371
C12:S13: 1.704
O8-C6: 1.427
S13:C9: 1.720

angle: value (degrees)
O1-C2-C3: 120.5
O1-C2-C9: 121.5
C3-C2-C9: 118.0
C2-C3-C4: 110.7
C3-C4-O5: 122.1
C3-C4-C6: 117.8
O5-C4-C6: 120.1
C4-C6-C7: 120.5
C4-C6-O8: 116.7
C7-C6-O8: 58.8
C6-C7-O8: 59.0
C7-O8-C6: 62.1
C2-C9-C10: 129.5
C2-C9-S13: 118.9

O=C(CC(=O)[N+](=O)[O-])[C@H]1CO1

bond: length (Å)
O1=C2: 1.208
C2-C3: 1.520
C3-C4: 1.495
C4=O5: 1.178
C4-N6: 1.563
N6=O7: 1.226
N6-O8: 1.207
C2-C9: 1.490
C9-C10: 1.468
C10-O11: 1.424
O11-C9: 1.425

angle: value (degrees)
O1-C2-C3: 121.2
O1-C2-C9: 121.5
C3-C2-C9: 117.3
C2-C3-C4: 109.5
C3-C4-O5: 130.2
C3-C4-N6: 112.2
O5-C4-N6: 117.6
C4-N6-O7: 115.8
C4-N6-O8: 117.1
O7-N6-O8: 127.1
C2-C9-C10: 118.9
C2-C9-O11: 116.3
C10-C9-O11: 59.0
C9-C10-O11: 59.0

O=C(CC(=O)[N+](=O)[O-])c1ccc(F)cc1

bond: length (Å)
O1=C2: 1.214
C2-C3: 1.523
C3-C4: 1.498
C4=O5: 1.179
C4-N6: 1.554
N6=O7: 1.224
N6-O8: 1.209
C2-C9: 1.481
C9:C10: 1.395
C10:C11: 1.389
C11:C12: 1.383
C12-F13: 1.337
C12:C14: 1.387
C14:C15: 1.384
C15:C9: 1.398

angle: value (degrees)
O1-C2-C3: 119.1
O1-C2-C9: 122.3
C3-C2-C9: 118.6
C2-C3-C4: 108.7
C3-C4-O5: 129.3
C3-C4-N6: 112.9
O5-C4-N6: 117.9
C4-N6-O7: 115.8
C4-N6-O8: 117.0
O7-N6-O8: 127.2
C2-C9-C10: 122.3
C2-C9-C15: 118.0
C10-C9-C15: 119.7
C9-C10-C11: 120.5

O=C(CC(=O)[N+](=O)[O-])c1cccs1

bond: length (Å)
O1=C2: 1.215
C2-C3: 1.522
C3-C4: 1.498
C4=O5: 1.179
C4-N6: 1.554
N6=O7: 1.209
N6-O8: 1.224
C2-C9: 1.459
C9:C10: 1.377
C10:C11: 1.413
C11:C12: 1.371
C12:S13: 1.703
S13:C9: 1.717

angle: value (degrees)
O1-C2-C3: 119.9
O1-C2-C9: 122.7
C3-C2-C9: 117.4
C2-C3-C4: 109.0
C3-C4-O5: 129.3
C3-C4-N6: 112.8
O5-C4-N6: 117.9
C4-N6-O7: 117.0
C4-N6-O8: 115.7
O7-N6-O8: 127.2
C2-C9-C10: 129.1
C2-C9-S13: 119.3
C10-C9-S13: 111.6
C9-C10-C11: 112.4

O=C(CC(=O)c1ccc(Cl)cc1)c1ccncc1

bond: length (Å)
O1=C2: 1.213
C2-C3: 1.522
C3-C4: 1.526
C4=O5: 1.215
C4-C6: 1.487
C6:C7: 1.398
C7:C8: 1.384
C8:C9: 1.392
C9-Cl10: 1.727
C9:C11: 1.388
C11:C12: 1.390
C2-C13: 1.495
C13:C14: 1.394
C14:C15: 1.386
C15:N16: 1.338
N16:C17: 1.333
C17:C18: 1.392
C12:C6: 1.396
C18:C13: 1.392

angle: value (degrees)
O1-C2-C3: 120.6
O1-C2-C13: 120.7
C3-C2-C13: 118.7
C2-C3-C4: 113.3
C3-C4-O5: 120.0
C3-C4-C6: 118.8
O5-C4-C6: 121.2
C4-C6-C7: 117.9
C4-C6-C12: 122.5
C7-C6-C12: 119.5
C6-C7-C8: 120.6
C7-C8-C9: 119.0
C8-C9-Cl10: 119.2
C8-C9-C11: 121.4